Acidities of CCCC=CC(=O)CN (computed, isolated molecules, 298.15 K, ±0.02 eV)

ion formed: atom, deprotonation enthalpy (eV)
- CCCC=CC(=O)[CH-]N: C, 15.604
- CCCC=CC(=O)C[NH-]: N, 16.556